**Electron affinities of radicals (calculated, isolated molecules, 298.15 K, ±0.02 eV)**

radical                anion                   electron affinity (eV)
C1C[N]C2OCCC2C1        C1C[N-]C2OCCC2C1        1.054
C1C[N]C2SCCCC23CCC3C1  C1C[N-]C2SCCCC23CCC3C1  1.297
C1C[N]C2NCSC2C1        C1C[N-]C2NCSC2C1        1.339
C1C[N]C2OCSC2C1        C1C[N-]C2OCSC2C1        1.379